Reaction thermochemistry (calculated, gas phase, 298.15 K, ±0.8 kcal/mol):

reaction: type | heat of reaction (kcal/mol)
- CC1SC(C(=O)Nc2ccncn2)CC1Cl + O[N+](=O)[O-] (nitric acid) = CC1SC(C(=O)Nc2ccnc([N+](=O)[O-])n2)CC1Cl + O (water): nitration of the aromatic ring with nitric acid | -24.2
- COCC(O)CC(=O)CCC(=O)O + ClCl (chlorine) = O=C(O)CCC(=O)CC(O)COCCl + Cl (hydrogen chloride): chlorination of a saturated carbon | -31.3
- CN(C)N1CCC(c2ccccc2)C1 + O[N+](=O)[O-] (nitric acid) = CN(C)N1CCC(c2cccc([N+](=O)[O-])c2)C1 + O (water): nitration of the aromatic ring with nitric acid | -31.4
- C#CCCC(O)=CC + [H][H] (hydrogen) = C#CCCC(O)CC: hydrogenation of the C=C bond | -24.5
- O=C1CCC(c2ccco2)N1 + ClCl (chlorine) = O=C1CCC(c2cc(Cl)co2)N1 + Cl (hydrogen chloride): chlorination of the aromatic ring | -25.8
- COCC(C)CC1CC1 + [H][H] (hydrogen) = COCC(C)CC(C)C: opening of the three-membered ring with hydrogen | -36.8